## Calculated enthalpies of isomers of C13H16F3N5O (gas phase, 298.15 K, ±0.3 kcal/mol)

isomer: relative enthalpy (kcal/mol)
CC(=O)N[C@]1(C)c2nn[nH]c2[C@H](C)[C@@H](C)[C@]1(C#N)C(F)(F)F: 0.0
CC(=O)N[C@]1(C)c2nn[nH]c2[C@H](C)[C@H](C)[C@@]1(C#N)C(F)(F)F: 5.4
CC(=O)N[C@]1(C)c2nn[nH]c2[C@H](C)[C@@H](C)[C@@]1(C#N)C(F)(F)F: 1.5
CC(=O)N[C@]1(C)c2nn[nH]c2[C@H](C)[C@H](C)[C@]1(C#N)C(F)(F)F: 6.3